# Reaction energies, computed (gas phase, 298.15 K, ±0.8 kcal/mol)

reaction	heat of reaction (kcal/mol)	Gibbs energy of reaction (kcal/mol)
CC(=N)OCc1cccs1 + chlorine, ClCl ⇌ CC(=N)OCc1sccc1Cl + hydrogen chloride, Cl	-28.0	-27.5
CC(=N)OCc1cccs1 + nitric acid, O[N+](=O)[O-] ⇌ CC(=N)OCc1cc([N+](=O)[O-])cs1 + water, O	-29.0	-27.7
CC(=O)CCC(=N)OCOC(F)(F)F + chlorine, ClCl ⇌ CC(=O)C(Cl)CC(=N)OCOC(F)(F)F + hydrogen chloride, Cl	-26.1	-25.6
CC(=O)CCC(=N)OCOC(F)(F)F + hydrogen cyanide, C#N ⇌ CC(O)(C#N)CCC(=N)OCOC(F)(F)F	-8.2	4.1
CC(=O)CCC(=N)OCc1cccs1 + nitric acid, O[N+](=O)[O-] ⇌ CC(=O)CCC(=N)OCc1cc([N+](=O)[O-])cs1 + water, O	-28.8	-27.6
CC(=O)CCC(=N)OCc1cccs1 + hydrogen, [H][H] ⇌ CC(O)CCC(=N)OCc1cccs1	-15.8	-5.9
CC(=O)CCOC(=N)CC(=O)O + chlorine, ClCl ⇌ CC(=O)CC(Cl)OC(=N)CC(=O)O + hydrogen chloride, Cl	-30.9	-30.0
CC(=O)CCOC(=N)CC(=O)O + methanol, CO ⇌ COC(C)(O)CCOC(=N)CC(=O)O	-8.3	5.4
CC(=O)COC(=N)CCN + methanol, CO ⇌ COC(C)(O)COC(=N)CCN	-7.9	5.1
CC(=O)COC(=N)CCN + hydrogen, [H][H] ⇌ CC(=O)COC(N)CCN	-11.1	-3.0
CC(=O)NCC(=N)OCC1CO1 + hydrogen, [H][H] ⇌ CC(=O)NCC(N)OCC1CO1	-14.5	-6.1
CC(=O)NCC(=N)OCC1CO1 + chlorine, ClCl ⇌ CC(=O)NC(Cl)C(=N)OCC1CO1 + hydrogen chloride, Cl	-26.3	-26.0